Calculated enthalpies of isomers (isolated molecules, 298.15 K, machine-learned potential, ±0.3 kcal/mol)

C16H17NO

isomer,ΔH relative to the lowest isomer listed (kcal/mol)
C(=C\[C@@H]1CCCc2ncoc2C1)/c1ccccc1,0.0
C(=C/[C@@H]1CCCc2ncoc2C1)/c1ccccc1,1.0

C11H15ClF4OS

isomer,ΔH relative to the lowest isomer listed (kcal/mol)
CO[C@@]1(Cl)C[C@@H](F)[C@@H](C(F)(F)F)[C@@H]2SCCC[C@@H]21,5.1
CO[C@@]1(Cl)C[C@@H](F)[C@@H](C(F)(F)F)[C@H]2SCCC[C@H]21,8.9
CO[C@@]1(Cl)C[C@@H](F)[C@H](C(F)(F)F)[C@@H]2SCCC[C@@H]21,4.7
CO[C@@]1(Cl)C[C@@H](F)[C@H](C(F)(F)F)[C@H]2SCCC[C@@H]21,0.0

C6H10F2OSi

isomer,ΔH relative to the lowest isomer listed (kcal/mol)
C=C(CO/C=C\[SiH3])C(F)F,2.2
C=C(CO/C=C/[SiH3])C(F)F,0.0

C18H25NO3S

isomer,ΔH relative to the lowest isomer listed (kcal/mol)
CC(C)[C@@H]1CNC[C@@H]2OC[C@H](Oc3ccccc3)CS[C@]21C=O,0.6
CC(C)[C@@H]1CNC[C@@H]2OC[C@@H](Oc3ccccc3)CS[C@@]21C=O,2.5
CC(C)[C@@H]1CNC[C@@H]2OC[C@H](Oc3ccccc3)CS[C@@]21C=O,5.7
CC(C)[C@@H]1CNC[C@@H]2OC[C@@H](Oc3ccccc3)CS[C@]21C=O,0.0

C7H12NO3P

isomer,ΔH relative to the lowest isomer listed (kcal/mol)
CP(C)/C=N\C(=O)CCC(=O)O,2.1
CP(C)/C=N/C(=O)CCC(=O)O,0.0

C11H13BO3

isomer,ΔH relative to the lowest isomer listed (kcal/mol)
O=C1[C@@H](B(O)O)CC[C@@H]1c1ccccc1,0.2
O=C1[C@@H](B(O)O)CC[C@H]1c1ccccc1,0.0